## Calculated conformers (isolated molecules, atoms numbered as in the SMILES, hydrogens last, ±0.004 eV)

### C=C(C)[C@](O)(CP(C)C)OC

| conformer | shape | ΔE (eV) |
| --- | --- | --- |
| 1 | C1-C2-C4-O5 7°; C2-C4-O5-H17 -169°; C2-C4-C6-P7 178°; C4-C6-P7-C8 -164°; C2-C4-O10-C11 -62° | 0.000 |
| 2 | C1-C2-C4-O5 1°; C2-C4-O5-H17 -178°; C2-C4-C6-P7 48°; C4-C6-P7-C8 175°; C2-C4-O10-C11 -57° | 0.104 |
| 3 | C1-C2-C4-O5 19°; C2-C4-O5-H17 50°; C2-C4-C6-P7 53°; C4-C6-P7-C8 -94°; C2-C4-O10-C11 177° | 0.148 |
| 4 | C1-C2-C4-O5 -113°; C2-C4-O5-H17 52°; C2-C4-C6-P7 -52°; C4-C6-P7-C8 -80°; C2-C4-O10-C11 -173° | 0.153 |

### C=C(C)C[C@](O)(C#CC)OC

| conformer | shape | ΔE (eV) |
| --- | --- | --- |
| 1 | C1-C2-C4-C5 92°; C2-C4-C5-O6 -57°; C4-C5-O6-H19 44°; C4-C5-O10-C11 178° | 0.000 |
| 2 | C1-C2-C4-C5 -108°; C2-C4-C5-O6 173°; C4-C5-O6-H19 56°; C4-C5-O10-C11 176° | 0.097 |
| 3 | C1-C2-C4-C5 -71°; C2-C4-C5-O6 -43°; C4-C5-O6-H19 56°; C4-C5-O10-C11 177° | 0.106 |
| 4 | C1-C2-C4-C5 127°; C2-C4-C5-O6 -165°; C4-C5-O6-H19 -166°; C4-C5-O10-C11 -59° | 0.131 |
| 5 | C1-C2-C4-C5 116°; C2-C4-C5-O6 -171°; C4-C5-O6-H19 55°; C4-C5-O10-C11 178° | 0.137 |

### C=C(C)C[C@](O)(C#N)OC

| conformer | shape | ΔE (eV) |
| --- | --- | --- |
| 1 | C1-C2-C4-C5 -92°; C2-C4-C5-O6 52°; C4-C5-O6-H18 -34°; C4-C5-O9-C10 -179° | 0.000 |
| 2 | C1-C2-C4-C5 -94°; C2-C4-C5-O6 177°; C4-C5-O6-H18 53°; C4-C5-O9-C10 175° | 0.043 |
| 3 | C1-C2-C4-C5 -66°; C2-C4-C5-O6 -43°; C4-C5-O6-H18 53°; C4-C5-O9-C10 179° | 0.046 |
| 4 | C1-C2-C4-C5 105°; C2-C4-C5-O6 61°; C4-C5-O6-H18 54°; C4-C5-O9-C10 176° | 0.061 |
| 5 | C1-C2-C4-C5 -2°; C2-C4-C5-O6 57°; C4-C5-O6-H18 40°; C4-C5-O9-C10 178° | 0.092 |